Distorted molecules: calculated positions (pm) and forces (nN, ±0.014); atoms in the order of the SMILES, hydrogens last

C=CO[C@H](/C=C\CCO)CC(=O)O

Energy above the relaxed shape: 422 zJ

atom x y z Fx Fy Fz
C1 -124.2 242.1 -31.8 0.991 -0.313 1.938
C2 -146.9 114.7 -74.4 -3.435 7.307 -7.048
O3 -117.5 3.5 -22.3 1.928 -5.798 2.479
C4 -51.9 6.2 102.2 2.565 -0.913 0.897
C5 92.0 51.5 105.8 3.806 -1.113 -5.979
C6 189.4 20.8 7.7 -2.378 3.133 7.826
C7 172.6 -67.0 -104.2 1.182 -2.352 -2.864
C8 202.8 12.8 -230.8 3.302 -2.210 -3.619
O9 104.1 102.4 -261.9 -2.038 1.104 -1.425
C10 -54.4 -133.5 158.8 -4.190 1.057 3.924
C11 -202.7 -166.0 193.8 2.001 -5.201 -2.566
O12 -282.3 -91.2 234.4 -2.446 3.311 1.609
O13 -237.4 -299.7 169.6 29.049 6.047 -2.526
H14 -154.5 330.1 -89.3 -0.046 -1.158 0.128
H15 -73.8 265.5 67.2 -1.073 -0.723 -2.315
H16 -198.8 97.6 -179.6 1.748 0.832 3.716
H17 -104.0 73.1 164.9 -1.487 0.909 1.400
H18 123.4 111.9 188.0 -0.066 0.595 0.648
H19 290.0 65.8 27.1 -1.431 -0.843 -0.559
H20 252.0 -147.1 -98.7 -1.394 0.802 0.010
H21 71.3 -112.3 -110.1 1.262 0.415 -0.088
H22 219.1 -58.4 -326.4 -1.117 2.265 3.391
H23 301.7 68.5 -226.6 -1.204 -1.253 0.769
H24 76.0 155.6 -187.0 0.256 -0.144 0.419
H25 -6.1 -134.0 259.1 0.112 -0.037 -1.317
H26 -14.1 -205.7 95.4 1.182 -1.742 -1.520
H27 -314.6 -313.5 175.7 -27.072 -3.978 2.665

COCCC(=O)O[C@H](C)CC1CCC1

Energy above the relaxed shape: 1142 zJ

atom x y z Fx Fy Fz
C1 -329.9 133.8 -174.0 -0.001 -1.413 -10.673
O2 -196.5 113.1 -175.8 4.958 -2.230 0.570
C3 -109.1 196.4 -252.3 2.133 -0.417 7.505
C4 40.2 145.2 -214.0 -3.342 -2.909 -11.083
C5 64.8 153.0 -80.2 -1.562 12.788 6.948
O6 38.4 265.7 -28.1 0.601 -3.568 0.050
O7 122.3 61.2 -19.9 2.000 -7.411 1.768
C8 153.2 58.6 120.1 2.314 7.536 0.419
C9 301.2 125.9 125.7 -18.145 14.179 12.982
C10 154.1 -77.6 168.4 -3.813 -5.920 -3.637
C11 11.1 -145.7 150.6 1.659 1.536 4.273
C12 -2.8 -291.8 209.2 -0.583 5.860 -21.026
C13 -108.3 -313.6 81.0 -0.839 12.290 8.230
C14 -39.4 -186.5 16.7 2.160 -2.851 -0.860
H15 -361.0 153.6 -297.9 0.066 -2.108 4.310
H16 -342.5 229.5 -152.5 -2.667 6.403 4.046
H17 -382.0 51.0 -131.8 -0.691 -0.053 0.738
H18 -127.2 304.9 -235.1 0.681 -1.104 0.694
H19 -115.5 180.9 -350.2 -1.360 -1.548 -6.808
H20 61.6 39.5 -253.1 -1.503 1.913 0.641
H21 106.6 204.4 -278.9 0.070 0.316 1.226
H22 75.3 135.1 179.7 3.164 -3.553 -2.622
H23 314.7 135.8 253.1 0.165 -0.115 -5.897
H24 278.5 238.4 83.5 1.971 -4.623 1.536
H25 366.2 75.1 90.1 12.917 -9.789 -7.593
H26 219.2 -156.5 119.4 -0.023 2.479 0.137
H27 178.7 -78.3 268.5 0.753 0.078 3.649
H28 -60.2 -76.3 200.6 0.198 -0.892 -0.343
H29 -29.5 -297.7 293.6 -6.596 -1.727 18.586
H30 82.8 -340.2 192.0 5.194 -3.346 -1.183
H31 -214.6 -275.3 116.5 3.248 -2.017 -1.172
H32 -108.3 -395.3 31.1 -0.297 -8.758 -4.900
H33 50.5 -214.3 -46.8 -1.825 0.219 0.689
H34 -99.0 -114.5 -33.0 -1.004 0.754 -1.201

C1=C(c2cccs2)CCC1

Energy above the relaxed shape: 506 zJ

atom x y z Fx Fy Fz
C1 -16.4 165.2 58.9 4.641 -6.288 -10.859
C2 1.9 39.0 -1.3 -2.443 2.630 3.916
C3 -29.8 -80.0 73.2 0.817 -4.583 -5.601
C4 -32.1 -209.5 16.8 1.416 -1.621 0.917
C5 -56.8 -318.3 130.3 4.786 -2.392 -23.214
C6 -85.9 -263.8 231.0 -4.955 10.020 22.285
S7 -66.5 -83.2 234.1 -1.277 -2.007 3.396
C8 39.4 39.8 -148.4 0.894 -0.274 1.849
C9 87.6 188.2 -159.9 2.640 -4.328 -6.426
C10 22.5 256.9 -49.2 0.045 6.923 0.649
H11 -41.4 192.1 150.4 -1.951 1.350 6.461
H12 -4.2 -239.2 -93.3 -1.033 1.306 3.804
H13 -62.4 -413.8 91.4 -0.081 -3.160 0.177
H14 -114.3 -307.0 331.3 0.516 0.842 -2.083
H15 -43.7 12.0 -210.5 -1.050 0.094 -0.375
H16 115.9 -40.0 -165.0 -0.422 1.424 -0.123
H17 72.0 230.6 -270.6 0.274 -1.085 4.160
H18 198.4 170.0 -150.1 -1.411 1.734 0.376
H19 86.9 344.2 -26.3 -0.258 -0.670 1.199
H20 -64.3 310.6 -84.8 -1.148 0.085 -0.510